Calculated reaction thermochemistry (gas phase, 298.15 K, from a machine-learned potential, ±0.7 kcal/mol):

reaction	type	reaction enthalpy (kcal/mol)	Gibbs energy of reaction (kcal/mol)
O=C(OCCl)c1cccc(Cl)c1 + hydrogen bromide, Br -> O=C(OCBr)c1cccc(Cl)c1 + hydrogen chloride, Cl	reverse of the exchange of bromine for chlorine	-2.9	-2.2
NCOC(=O)c1cccc(Cl)c1 + hydrogen bromide, Br -> O=C(OCBr)c1cccc(Cl)c1 + ammonia, N	reverse of the exchange of bromine for amino	4.3	3.8
O=C(OC(Cl)Br)c1cccc(Cl)c1 + hydrogen chloride, Cl -> O=C(OCBr)c1cccc(Cl)c1 + chlorine, ClCl	reverse of the chlorination of a saturated carbon	24.8	24.1
Cc1cccc(Cl)c1 + O=COCBr -> O=C(OCBr)c1cccc(Cl)c1 + methane, C	reverse of the exchange of groups with methane	-11.5	-7.8
O=C(OCBr)c1cc(Cl)ccc1Cl + hydrogen chloride, Cl -> O=C(OCBr)c1cccc(Cl)c1 + chlorine, ClCl	reverse of the chlorination of the aromatic ring	21.6	21.5
O=C(OCBr)c1cccc(Cl)c1[N+](=O)[O-] + water, O -> O=C(OCBr)c1cccc(Cl)c1 + nitric acid, O[N+](=O)[O-]	reverse of the nitration of the aromatic ring with nitric acid	18.8	17.3
O=C(O)c1cccc(Cl)c1 + OCBr -> O=C(OCBr)c1cccc(Cl)c1 + water, O	reverse of the hydrolysis of the C(=O)-O bond	-0.7	1.2
O=C(OCBr)c1ccc([N+](=O)[O-])c(Cl)c1 + water, O -> O=C(OCBr)c1cccc(Cl)c1 + nitric acid, O[N+](=O)[O-]	reverse of the nitration of the aromatic ring with nitric acid	21.8	20.4
COc1cnc(C(=O)O)cc1[N+](=O)[O-] + water, O -> COc1ccc(C(=O)O)nc1 + nitric acid, O[N+](=O)[O-]	reverse of the nitration of the aromatic ring with nitric acid	20.6	19.5
COc1ccc(C)nc1 + formic acid, O=CO -> COc1ccc(C(=O)O)nc1 + methane, C	reverse of the exchange of groups with methane	-10.7	-7.6
COc1cnc(C(=O)O)c(Cl)c1 + hydrogen chloride, Cl -> COc1ccc(C(=O)O)nc1 + chlorine, ClCl	reverse of the chlorination of the aromatic ring	23.3	22.9
COc1ccc(C(=O)O)nc1Cl + hydrogen chloride, Cl -> COc1ccc(C(=O)O)nc1 + chlorine, ClCl	reverse of the chlorination of the aromatic ring	28.5	28.0
COC(=O)c1ccc(OC)cn1 + water, O -> COc1ccc(C(=O)O)nc1 + methanol, CO	reverse of the esterification with methanol	1.5	0.6
3-methoxypyridine, COc1cccnc1 + carbon dioxide, O=C=O -> COc1ccc(C(=O)O)nc1	reverse of the loss of carbon dioxide	1.9	12.8
CNC(=O)c1ccc(OC)cn1 + water, O -> COc1ccc(C(=O)O)nc1 + methylamine, CN	reverse of the condensation of the acid with methylamine	9.1	8.8
COc1ccc(C(=O)O)nc1[N+](=O)[O-] + water, O -> COc1ccc(C(=O)O)nc1 + nitric acid, O[N+](=O)[O-]	reverse of the nitration of the aromatic ring with nitric acid	22.5	21.5